Enthalpies of isomers, computed (isolated molecules, 298.15 K)

**C11H8F3NO (±3 kJ/mol)**

isomer	ΔH relative to the lowest isomer listed (kJ/mol)
NC(=O)[C@H]1C=C1c1ccc(C(F)(F)F)cc1	195.5
N#C/C=C\[C@H](O)c1ccc(C(F)(F)F)cc1	129.6
Nc1ccc(-c2ccc(C(F)(F)F)o2)cc1	81.9
OCc1ccc2ccc(C(F)(F)F)nc2c1	45.5
CC(=O)c1cc2cccc(C(F)(F)F)c2[nH]1	0.0

**C13H30NOPSi (±1.1 kJ/mol)**

isomer	ΔH relative to the lowest isomer listed (kJ/mol)
CP(C)[C@@]1([Si](C)(C)C)CC[C@@H](OCCN)CC1	0.2
CP(C)[C@@]1([Si](C)(C)C)CC[C@H](OCCN)CC1	0.0

**C9H15NOSi (±0.9 kJ/mol)**

isomer	ΔH relative to the lowest isomer listed (kJ/mol)
C[Si](C)(C)[C@H]1N[C@H]1c1ccco1	5.4
C[Si](C)(C)[C@H]1N[C@@H]1c1ccco1	0.0

**C8H12N4O3S2 (±1.1 kJ/mol)**

isomer	ΔH relative to the lowest isomer listed (kJ/mol)
O=C(Nc1nnno1)[C@H]1CSC[C@H](O)C[C@H]1S	9.2
O=C(Nc1nnno1)[C@H]1CSC[C@@H](O)C[C@H]1S	2.8
O=C(Nc1nnno1)[C@H]1CSC[C@H](O)C[C@@H]1S	0.1
O=C(Nc1nnno1)[C@H]1CSC[C@@H](O)C[C@@H]1S	0.0

**C9H17NO2S (±1 kJ/mol)**

isomer	ΔH relative to the lowest isomer listed (kJ/mol)
C[C@]1(CCO)NC[C@@H]2SCC[C@@H]2O1	10.7
C[C@]1(CCO)NC[C@@H]2SCC[C@H]2O1	8.2
C[C@]1(CCO)NC[C@H]2SCC[C@@H]2O1	4.1
C[C@]1(CCO)NC[C@H]2SCC[C@H]2O1	0.0

**C8H9NO3 (±0.9 kJ/mol)**

isomer	ΔH relative to the lowest isomer listed (kJ/mol)
C#CC[C@H]1NC(=O)[C@H]1OC(C)=O	1.7
C#CC[C@H]1NC(=O)[C@@H]1OC(C)=O	0.0

**C12H22N2O2 (±1.1 kJ/mol)**

isomer	ΔH relative to the lowest isomer listed (kJ/mol)
CN[C@]12CCC[C@]1(NC(=O)OC)C[C@H](C)C2	53.3
CN[C@]12CCC[C@]1(NC(=O)OC)C[C@@H](C)C2	53.2
CN[C@]12CCC[C@@]1(NC(=O)OC)C[C@@H](C)C2	6.0
CN[C@]12CCC[C@@]1(NC(=O)OC)C[C@H](C)C2	0.0

**C18H29N3O2S (±1.4 kJ/mol)**

isomer	ΔH relative to the lowest isomer listed (kJ/mol)
C=C(CC)CN(CNC[C@H]1CC[C@H]2CCOC[C@H]2S1)c1cnco1	24.0
C=C(CC)CN(CNC[C@H]1CC[C@@H]2CCOC[C@@H]2S1)c1cnco1	5.3
C=C(CC)CN(CNC[C@H]1CC[C@H]2CCOC[C@@H]2S1)c1cnco1	3.0
C=C(CC)CN(CNC[C@H]1CC[C@@H]2CCOC[C@H]2S1)c1cnco1	0.0